Conformers, computed (gas phase, atoms numbered as in the SMILES, hydrogens last, ±0.1 kcal/mol):

**CC/C(C)=C\c1ccc(C)cc1**

conformer,shape,relative energy (kcal/mol)
1,C1-C2-C3-C4 -73°; C3-C5-C6-C7 141°,0.00
2,C1-C2-C3-C4 -52°; C3-C5-C6-C7 -135°,0.73
3,C1-C2-C3-C4 50°; C3-C5-C6-C7 -47°,0.74

**CS(=O)(=O)c1cc(CO)cc(O[C@H]2Cc3[nH]c(C(F)F)cc3N2)c1**

conformer,shape,relative energy (kcal/mol)
1,C1-S2-C5-C6 -89°; C6-C7-C8-O9 -151°; C7-C8-O9-H31 65°; C10-C11-O12-C13 177°; C11-O12-C13-C14 173°,0.00
2,C1-S2-C5-C6 -92°; C6-C7-C8-O9 178°; C7-C8-O9-H31 178°; C10-C11-O12-C13 -4°; C11-O12-C13-C14 174°,0.44
3,C1-S2-C5-C6 -88°; C6-C7-C8-O9 -163°; C7-C8-O9-H31 -177°; C10-C11-O12-C13 -1°; C11-O12-C13-C14 173°,0.46
4,C1-S2-C5-C6 85°; C6-C7-C8-O9 -42°; C7-C8-O9-H31 -62°; C10-C11-O12-C13 -1°; C11-O12-C13-C14 172°,0.95
5,C1-S2-C5-C6 -83°; C6-C7-C8-O9 -19°; C7-C8-O9-H31 -63°; C10-C11-O12-C13 110°; C11-O12-C13-C14 -48°,1.03

**CO[C@H]1OCN[C@H]2[C@@H]1SCN2/C(=N/O)S(N)(=O)=O**

conformer,shape,relative energy (kcal/mol)
1,C1-O2-C3-O4 64°; C10-N11-C12-N13 -137°; C12-N13-O14-H30 -176°; N11-C12-S15-N16 124°; C12-S15-N16-H31 56°; O2 on C3 axial; N11 on C7 equatorial; S9 on C8 axial; hydrogen bond N16-H···O14 2.11 Å,0.00
2,C1-O2-C3-O4 62°; C10-N11-C12-N13 130°; C12-N13-O14-H30 175°; N11-C12-S15-N16 -123°; C12-S15-N16-H31 76°; O2 on C3 axial; N11 on C7 equatorial; S9 on C8 axial; hydrogen bond N16-H···O14 2.11 Å,0.84
3,C1-O2-C3-O4 62°; C10-N11-C12-N13 -131°; C12-N13-O14-H30 -178°; N11-C12-S15-N16 122°; C12-S15-N16-H31 -135°; O2 on C3 axial; N11 on C7 equatorial; S9 on C8 axial,1.34
4,C1-O2-C3-O4 62°; C10-N11-C12-N13 17°; C12-N13-O14-H30 -10°; N11-C12-S15-N16 75°; C12-S15-N16-H31 -109°; O2 on C3 axial; N11 on C7 equatorial; S9 on C8 axial; hydrogen bond O14-H···O17 1.76 Å,1.43
5,C1-O2-C3-O4 63°; C10-N11-C12-N13 7°; C12-N13-O14-H30 174°; N11-C12-S15-N16 -142°; C12-S15-N16-H31 78°; O2 on C3 axial; N11 on C7 equatorial; S9 on C8 axial; hydrogen bond N16-H···O14 2.10 Å,2.73